**Conformers of O=C(Nc1nccs1)/C(=N\O)N1CCCCC1 (calculated, isolated molecules, atoms numbered as in the SMILES, hydrogens last, from a machine-learned potential, ±0.4 kJ/mol)**

conformer,shape,ΔE (kJ/mol)
1,O1-C2-N3-C4 4°; C2-N3-C4-N5 176°; O1-C2-C9-N10 -137°; C9-N10-O11-H21 176°; C2-C9-N12-C13 44°,0.00
2,O1-C2-N3-C4 -4°; C2-N3-C4-N5 -177°; O1-C2-C9-N10 102°; C9-N10-O11-H21 -173°; C2-C9-N12-C13 171°,1.83
3,O1-C2-N3-C4 2°; C2-N3-C4-N5 179°; O1-C2-C9-N10 -84°; C9-N10-O11-H21 176°; C2-C9-N12-C13 -178°,2.72
4,O1-C2-N3-C4 3°; C2-N3-C4-N5 178°; O1-C2-C9-N10 -92°; C9-N10-O11-H21 173°; C2-C9-N12-C13 -36°,2.78